## Bonds broken and formed (computed, gas phase, 298.15 K, bond dissociation enthalpies in kJ/mol, from a machine-learned potential, ±2 kJ/mol)

C=CCCC(C=C)c1cccs1 + F → C=CCCF + C=CCc1cccs1
Broken: C-C in C=CCCC(C=C)c1cccs1 284, F-H in F 570
Formed: C-F in C=CCCF 473, C-H in C=CCc1cccs1 326
ΔH = 854 - 799 = 55 kJ/mol